Calculated bonds broken and formed (gas phase, 298.15 K, bond dissociation enthalpies in kcal/mol, machine-learned potential, ±0.6 kcal/mol)

FCc1cccc(-c2ccco2)c1 + ClCl → FC(Cl)c1cccc(-c2ccco2)c1 + Cl; broken C-H in FCc1cccc(-c2ccco2)c1 87.5, Cl-Cl in ClCl 57.8; formed C-Cl in FC(Cl)c1cccc(-c2ccco2)c1 72.7, H-Cl in Cl 103.0; ΔH 145.3 - 175.7 = -30.4 kcal/mol

COC(=O)C(NC(=O)c1ccccc1)C(C)C + ClCl → CC(C)C(Cl)NC(=O)c1ccccc1 + COC(=O)Cl; broken C-C in COC(=O)C(NC(=O)c1ccccc1)C(C)C 88.0, Cl-Cl in ClCl 57.8; formed C-Cl in CC(C)C(Cl)NC(=O)c1ccccc1 79.8, C-Cl in COC(=O)Cl 86.0; ΔH 145.8 - 165.8 = -20.0 kcal/mol